## Bond dissociation enthalpies of COC(=O)c1cccc(C(C)(C)C)c1NC(C)=O, calculated (gas phase, 298.15 K, machine-learned potential, ±0.03 eV)

bond  radicals formed                             bond dissociation enthalpy (eV)
C-H   COC(=O)c1[c]ccc(C(C)(C)C)c1NC(C)=O + [H]    4.919
C-H   COC(=O)c1c[c]cc(C(C)(C)C)c1NC(C)=O + [H]    4.907
C-H   COC(=O)c1cc[c]c(C(C)(C)C)c1NC(C)=O + [H]    4.772
C-C   CO[C]=O + CC(=O)Nc1[c]cccc1C(C)(C)C         4.577
C-N   COC(=O)c1[c]c(C(C)(C)C)ccc1 + CC([NH])=O    4.420
C-H   [CH2]C(C)(C)c1cccc(C(=O)OC)c1NC(C)=O + [H]  4.352
C-O   C[O] + CC(=O)Nc1c([C]=O)cccc1C(C)(C)C       4.331
C-H   [CH2]OC(=O)c1cccc(C(C)(C)C)c1NC(C)=O + [H]  4.310
C-H   [CH2]C(=O)Nc1c(C(=O)OC)cccc1C(C)(C)C + [H]  4.261
N-H   COC(=O)c1cccc(C(C)(C)C)c1[N]C(C)=O + [H]    4.094
C-C   COC(=O)c1cccc(C(C)(C)C)c1N[C]=O + [CH3]     3.871
C-C   COC(=O)c1ccc[c]c1NC(C)=O + C[C](C)C         3.828
C-O   [CH3] + CC(=O)Nc1c(C([O])=O)cccc1C(C)(C)C   3.759
C-N   COC(=O)c1cccc(C(C)(C)C)c1[NH] + C[C]=O      3.416
C-C   COC(=O)c1cccc([C](C)C)c1NC(C)=O + [CH3]     3.142